**Conformers, calculated (isolated molecules, atoms numbered as in the SMILES, hydrogens last, ±0.1 kcal/mol)**

C=Cc1ccc(O)s1

conformer: shape | energy above the lowest (kcal/mol)
1: C1-C2-C3-C4 -179°; C5-C6-O7-H14 0° | 0.00
2: C1-C2-C3-C4 -179°; C5-C6-O7-H14 -178° | 0.25
3: C1-C2-C3-C4 0°; C5-C6-O7-H14 2° | 1.75

CO[C@@]1(C)CC[C@@H](/N=C\c2nn[nH]n2)C1

1: C1-O2-C3-C4 75°; C6-C7-N8-C9 -84°; N8-C9-C10-N11 5° | 0.00
2: C1-O2-C3-C4 60°; C6-C7-N8-C9 -90°; N8-C9-C10-N11 9° | 0.25
3: C1-O2-C3-C4 55°; C6-C7-N8-C9 -90°; N8-C9-C10-N11 10° | 0.33
4: C1-O2-C3-C4 63°; C6-C7-N8-C9 -154°; N8-C9-C10-N11 170° | 0.42
5: C1-O2-C3-C4 -173°; C6-C7-N8-C9 -153°; N8-C9-C10-N11 -10° | 0.42